Computed conformers (isolated molecules, atoms numbered as in the SMILES, hydrogens last, ±0.1 kcal/mol)

c1n[nH]cc1S[C@H]1CCCC[C@H]2OCC[C@@H]21:

conformer: shape | relative energy (kcal/mol)
1: C4-C5-S6-C7 -103°; C5-S6-C7-C8 64° | 0.00
2: C4-C5-S6-C7 96°; C5-S6-C7-C8 -56° | 0.35
3: C4-C5-S6-C7 -90°; C5-S6-C7-C8 -59° | 0.54
4: C4-C5-S6-C7 -95°; C5-S6-C7-C8 -66° | 1.02
5: C4-C5-S6-C7 -103°; C5-S6-C7-C8 61° | 1.36

c1n[nH]cc1S[C@H]1CCCC[C@@H]2OCC[C@@H]21:

1: C4-C5-S6-C7 -104°; C5-S6-C7-C8 63° | 0.00
2: C4-C5-S6-C7 -103°; C5-S6-C7-C8 -66° | 0.29
3: C4-C5-S6-C7 -96°; C5-S6-C7-C8 -64° | 0.29
4: C4-C5-S6-C7 102°; C5-S6-C7-C8 -59° | 2.42
5: C4-C5-S6-C7 -90°; C5-S6-C7-C8 -60° | 2.55

c1nc(C[C@H](Cc2cnn[nH]2)NCc2snc3c2NCC3)ns1:

1: N2-C3-C4-C5 -81°; C3-C4-C5-C6 -65°; C4-C5-C6-C7 -57°; C5-C6-C7-C8 -91°; C4-C5-N12-C13 -67°; hydrogen bond N11-H···N22 2.21 Å | 0.00
2: N2-C3-C4-C5 93°; C3-C4-C5-C6 -57°; C4-C5-C6-C7 -62°; C5-C6-C7-C8 -95°; C4-C5-N12-C13 -55°; hydrogen bond N11-H···N2 2.06 Å | 0.40
3: N2-C3-C4-C5 -105°; C3-C4-C5-C6 60°; C4-C5-C6-C7 169°; C5-C6-C7-C8 -120°; C4-C5-N12-C13 -59° | 0.77
4: N2-C3-C4-C5 -77°; C3-C4-C5-C6 -55°; C4-C5-C6-C7 -64°; C5-C6-C7-C8 -97°; C4-C5-N12-C13 -164°; hydrogen bond N11-H···N22 2.13 Å | 0.90
5: N2-C3-C4-C5 -102°; C3-C4-C5-C6 -177°; C4-C5-C6-C7 175°; C5-C6-C7-C8 -83°; C4-C5-N12-C13 60° | 3.04

c1nc(C[C@H]2CCCC[C@H]3CNC[C@H]32)n[nH]1:

1: N2-C3-C4-C5 -59°; C3-C4-C5-C6 177° | 0.00
2: N2-C3-C4-C5 62°; C3-C4-C5-C6 67° | 0.14
3: N2-C3-C4-C5 -120°; C3-C4-C5-C6 65° | 0.89
4: N2-C3-C4-C5 63°; C3-C4-C5-C6 60° | 1.03
5: N2-C3-C4-C5 -65°; C3-C4-C5-C6 178° | 1.36

c1nc(C[C@H]2CCCC[C@H]3CNC[C@@H]32)n[nH]1:

1: N2-C3-C4-C5 -72°; C3-C4-C5-C6 176° | 0.00
2: N2-C3-C4-C5 -80°; C3-C4-C5-C6 -56° | 0.12
3: N2-C3-C4-C5 -115°; C3-C4-C5-C6 64° | 0.73
4: N2-C3-C4-C5 96°; C3-C4-C5-C6 179° | 0.90
5: N2-C3-C4-C5 -85°; C3-C4-C5-C6 -65° | 1.31

c1nc(C[C@H]2CCN[C@H]3COC[C@H]23)no1:

1: N2-C3-C4-C5 -58°; C3-C4-C5-C6 172°; C4 on C5 equatorial; C10 on C9 equatorial; C12 on C13 equatorial | 0.00
2: N2-C3-C4-C5 60°; C3-C4-C5-C6 63°; C4 on C5 equatorial; C10 on C9 equatorial; C12 on C13 equatorial | 0.23
3: N2-C3-C4-C5 -80°; C3-C4-C5-C6 -66°; C4 on C5 equatorial; C10 on C9 equatorial; C12 on C13 equatorial | 0.75
4: N2-C3-C4-C5 78°; C3-C4-C5-C6 -68°; C4 on C5 equatorial; C10 on C9 equatorial; C12 on C13 equatorial | 0.94
5: N2-C3-C4-C5 117°; C3-C4-C5-C6 175°; C4 on C5 equatorial; C10 on C9 equatorial; C12 on C13 equatorial | 1.11